Geometry and vibrations of C#C[C@@H](CCC#N)C(=O)O, C7H7NO2 (computed, isolated molecules, Å, at the energy minimum)

Frequencies (harmonic, cm-1): 38, 52, 81, 131, 172, 184, 270, 321, 372, 402, 438, 517, 568, 589, 630, 658, 668, 739, 783, 861, 912, 1010, 1019, 1074, 1117, 1171, 1224, 1250, 1301, 1325, 1363, 1397, 1412, 1485, 1489, 1815, 2181, 2296, 3048, 3077, 3078, 3125, 3135, 3463, 3769
Zero-point energy: 80.1 kcal/mol
Entropy at 298.15 K (vibrations below 60 cm^-1 counted as 60): 421.7 J/(mol K)
Rotational constants (GHz): 1.752, 0.937, 0.792

17
C#C[C@@H](CCC#N)C(=O)O C7H7NO2
C -0.1201 -0.5140 0.2547
O -1.0179 -1.9353 -1.4118
H 0.6358 2.8747 -0.0870
H -0.9518 -2.1779 -2.3443
H 0.0331 1.8179 -1.3544
C 0.6706 0.7820 0.4379
H 1.6790 0.6377 0.0551
H 0.7399 0.9858 1.5050
C -0.1252 -0.9595 -1.2005
C -1.3253 2.2263 0.1742
O 0.5743 -0.4992 -2.0633
H -1.1629 -0.3626 0.5475
N -2.4098 2.3723 0.5479
C 0.0446 1.9806 -0.2782
H 1.3621 -3.2026 2.3704
C 0.9354 -2.4415 1.7657
C 0.4383 -1.5847 1.0812